Enthalpies of isomers, calculated (gas phase, 298.15 K)

**C4H4F3NO2 (±0.8 kJ/mol)**

{"isomer": "O=C[C@@H]1N[C@@H]1OC(F)(F)F", "relative_enthalpy_kj_per_mol": 9}
{"isomer": "O=C[C@@H]1N[C@H]1OC(F)(F)F", "relative_enthalpy_kj_per_mol": 0}

**C7H8ClNO2 (±0.9 kJ/mol)**

{"isomer": "N#CCC(=O)/C=C/[C@@H](O)CCl", "relative_enthalpy_kj_per_mol": 0}
{"isomer": "N#CCC(=O)/C=C\\[C@@H](O)CCl", "relative_enthalpy_kj_per_mol": 3}

**C6H8ClN (±0.8 kJ/mol)**

{"isomer": "N#CC[C@@H]1CC[C@@H]1Cl", "relative_enthalpy_kj_per_mol": 6}
{"isomer": "N#CC[C@@H]1CC[C@H]1Cl", "relative_enthalpy_kj_per_mol": 0}

**C11H12N2 (±1 kJ/mol)**

{"isomer": "CN(C)c1cccc(/C=C/C#N)c1", "relative_enthalpy_kj_per_mol": 1}
{"isomer": "CN(C)c1cccc(/C=C\\C#N)c1", "relative_enthalpy_kj_per_mol": 0}

**C5H7BO2 (±0.8 kJ/mol)**

{"isomer": "C#C/C(C)=C/B(O)O", "relative_enthalpy_kj_per_mol": 15}
{"isomer": "C#C/C(C)=C\\B(O)O", "relative_enthalpy_kj_per_mol": 0}

**C5H12N2O2 (±1.7 kJ/mol)**

{"isomer": "CN(C)CNC(=O)CO", "relative_enthalpy_kj_per_mol": 78}
{"isomer": "CCOC(=O)NCCN", "relative_enthalpy_kj_per_mol": 9}
{"isomer": "CC(=O)NCOCCN", "relative_enthalpy_kj_per_mol": 66}
{"isomer": "CCNC(=O)OCCN", "relative_enthalpy_kj_per_mol": 14}
{"isomer": "CCCOC(=O)NCN", "relative_enthalpy_kj_per_mol": 0}
{"isomer": "CN(C)CC(=O)NCO", "relative_enthalpy_kj_per_mol": 65}